## Computed electron affinities of radicals (gas phase, 298.15 K, from a machine-learned potential, ±0.02 eV)

radical: anion; electron affinity (eV)
C=C[C](CC(Cl)C=C)C(=O)O: C=C[C-](CC(Cl)C=C)C(=O)O; 2.083
CSC1=CC(C#Cc2ccccc2)=C[N]1: CSc1cc(C#Cc2ccccc2)c[n-]1; 2.555
C=CC(Cl)CC(C=C)C([O])=O: C=CC(Cl)CC(C=C)C(=O)[O-]; 3.845